## Calculated conformers (isolated molecules, atoms numbered as in the SMILES, hydrogens last, ±0.1 kcal/mol)

### O/N=C/N[C@H]1C[C@](F)(Br)Cc2ncnnc21

| conformer | shape | ΔE (kcal/mol) |
| --- | --- | --- |
| 1 | H17-O1-N2-C3 -179°; N2-C3-N4-C5 -14°; C3-N4-C5-C6 77° | 0.00 |
| 2 | H17-O1-N2-C3 175°; N2-C3-N4-C5 11°; C3-N4-C5-C6 -75° | 0.06 |

### O/N=C\N[C@H]1C[C@@](F)(Br)Cc2ncnnc21

| conformer | shape | ΔE (kcal/mol) |
| --- | --- | --- |
| 1 | H17-O1-N2-C3 -177°; N2-C3-N4-C5 160°; C3-N4-C5-C6 71° | 0.00 |
| 2 | H17-O1-N2-C3 -176°; N2-C3-N4-C5 161°; C3-N4-C5-C6 156° | 0.11 |
| 3 | H17-O1-N2-C3 175°; N2-C3-N4-C5 -158°; C3-N4-C5-C6 -70° | 0.88 |
| 4 | H17-O1-N2-C3 178°; N2-C3-N4-C5 -159°; C3-N4-C5-C6 154° | 1.32 |
| 5 | H17-O1-N2-C3 180°; N2-C3-N4-C5 157°; C3-N4-C5-C6 -68° | 2.13 |

### O/N=C/N[C@H]1C[C@H](NO)NCC[C@H]1Cc1ccc2ncsc2c1

| conformer | shape | ΔE (kcal/mol) |
| --- | --- | --- |
| 1 | H24-O1-N2-C3 -179°; N2-C3-N4-C5 147°; C3-N4-C5-C6 146°; C6-C7-N8-O9 164°; C7-N8-O9-H32 130° | 0.00 |
| 2 | H24-O1-N2-C3 178°; N2-C3-N4-C5 13°; C3-N4-C5-C6 76°; C6-C7-N8-O9 55°; C7-N8-O9-H32 123° | 1.38 |
| 3 | H24-O1-N2-C3 -178°; N2-C3-N4-C5 -6°; C3-N4-C5-C6 136°; C6-C7-N8-O9 -73°; C7-N8-O9-H32 128° | 2.26 |
| 4 | H24-O1-N2-C3 -178°; N2-C3-N4-C5 -146°; C3-N4-C5-C6 155°; C6-C7-N8-O9 -179°; C7-N8-O9-H32 -123°; hydrogen bond N10-H···O9 2.19 Å | 4.38 |

### O/N=C/N[C@H]1C[C@H](NO)NCC[C@@H]1Cc1ccc2ncsc2c1

| conformer | shape | ΔE (kcal/mol) |
| --- | --- | --- |
| 1 | H24-O1-N2-C3 -178°; N2-C3-N4-C5 8°; C3-N4-C5-C6 75°; C6-C7-N8-O9 66°; C7-N8-O9-H32 -98°; hydrogen bond O9-H···N2 1.93 Å | 0.00 |
| 2 | H24-O1-N2-C3 179°; N2-C3-N4-C5 142°; C3-N4-C5-C6 163°; C6-C7-N8-O9 -178°; C7-N8-O9-H32 -122°; hydrogen bond N4-H···N10 2.25 Å | 2.22 |
| 3 | H24-O1-N2-C3 175°; N2-C3-N4-C5 -11°; C3-N4-C5-C6 158°; C6-C7-N8-O9 68°; C7-N8-O9-H32 -124°; hydrogen bond N4-H···N10 2.25 Å | 3.13 |
| 4 | H24-O1-N2-C3 180°; N2-C3-N4-C5 10°; C3-N4-C5-C6 70°; C6-C7-N8-O9 170°; C7-N8-O9-H32 131° | 4.22 |
| 5 | H24-O1-N2-C3 178°; N2-C3-N4-C5 -13°; C3-N4-C5-C6 74°; C6-C7-N8-O9 179°; C7-N8-O9-H32 -121° | 5.42 |